Electron affinities of radicals (computed, isolated molecules, 298.15 K, ±1.8 kJ/mol):

radical	anion	electron affinity (kJ/mol)
C[N]C(=O)CCCl	C[N-]C(=O)CCCl	283.6